# Conformers (computed, gas phase, atoms numbered as in the SMILES, hydrogens last, from a machine-learned potential, ±0.4 kJ/mol)

## O=C(NC1CCCC1)N[C@@H]1CCCN[C@H]2CCS[C@@H]3CCCN[C@@]213

conformer: shape | ΔE (kJ/mol)
1: O1-C2-N3-C4 162°; C2-N3-C4-C5 -155°; O1-C2-N9-C10 10°; C2-N9-C10-C11 -125°; hydrogen bond N23-H···N14 2.29 Å | 0.00
2: O1-C2-N3-C4 -14°; C2-N3-C4-C5 -71°; O1-C2-N9-C10 -10°; C2-N9-C10-C11 -135° | 1.75
3: O1-C2-N3-C4 12°; C2-N3-C4-C5 -161°; O1-C2-N9-C10 -1°; C2-N9-C10-C11 -141° | 2.90
4: O1-C2-N3-C4 -9°; C2-N3-C4-C5 82°; O1-C2-N9-C10 -15°; C2-N9-C10-C11 -103° | 6.45
5: O1-C2-N3-C4 10°; C2-N3-C4-C5 76°; O1-C2-N9-C10 -13°; C2-N9-C10-C11 -101° | 7.48

## O=C(NC1CCCC1)N[C@@H]1OCc2ccsc2S1

1: O1-C2-N3-C4 -7°; C2-N3-C4-C5 175°; O1-C2-N9-C10 -159°; C2-N9-C10-O11 -73°; hydrogen bond N3-H···O11 2.11 Å | 0.00
2: O1-C2-N3-C4 -8°; C2-N3-C4-C5 79°; O1-C2-N9-C10 -15°; C2-N9-C10-O11 -84° | 1.49
3: O1-C2-N3-C4 -9°; C2-N3-C4-C5 166°; O1-C2-N9-C10 -14°; C2-N9-C10-O11 -85° | 1.68
4: O1-C2-N3-C4 -9°; C2-N3-C4-C5 -73°; O1-C2-N9-C10 -15°; C2-N9-C10-O11 -85° | 2.11

## O=C(NC1CCCC1)c1cc(/C=N/O)ncn1

1: O1-C2-N3-C4 -1°; C2-N3-C4-C5 -172°; O1-C2-C9-C10 0°; C10-C11-C12-N13 -1°; C12-N13-O14-H30 -180° | 0.00
2: O1-C2-N3-C4 3°; C2-N3-C4-C5 84°; O1-C2-C9-C10 0°; C10-C11-C12-N13 2°; C12-N13-O14-H30 -180° | 0.22
3: O1-C2-N3-C4 -1°; C2-N3-C4-C5 133°; O1-C2-C9-C10 -1°; C10-C11-C12-N13 -1°; C12-N13-O14-H30 180° | 0.85
4: O1-C2-N3-C4 1°; C2-N3-C4-C5 80°; O1-C2-C9-C10 1°; C10-C11-C12-N13 1°; C12-N13-O14-H30 -180° | 1.65
5: O1-C2-N3-C4 1°; C2-N3-C4-C5 -56°; O1-C2-C9-C10 0°; C10-C11-C12-N13 0°; C12-N13-O14-H30 -180° | 2.06

## O=C(NC1CCCC1)c1ccccn1

1: O1-C2-N3-C4 1°; C2-N3-C4-C5 169°; O1-C2-C9-C10 0° | 0.00
2: O1-C2-N3-C4 -1°; C2-N3-C4-C5 161°; O1-C2-C9-C10 -1° | 0.27
3: O1-C2-N3-C4 1°; C2-N3-C4-C5 -160°; O1-C2-C9-C10 2° | 1.71
4: O1-C2-N3-C4 -2°; C2-N3-C4-C5 57°; O1-C2-C9-C10 0° | 2.12
5: O1-C2-N3-C4 1°; C2-N3-C4-C5 59°; O1-C2-C9-C10 0° | 5.59

## O=C(NC1CCCC1)c1cccnn1

1: O1-C2-N3-C4 0°; C2-N3-C4-C5 171°; O1-C2-C9-C10 -1° | 0.00
2: O1-C2-N3-C4 2°; C2-N3-C4-C5 85°; O1-C2-C9-C10 0° | 0.92
3: O1-C2-N3-C4 0°; C2-N3-C4-C5 82°; O1-C2-C9-C10 2° | 1.41
4: O1-C2-N3-C4 -1°; C2-N3-C4-C5 56°; O1-C2-C9-C10 0° | 2.38

## O=C(NC1CCCC1)c1ccnnc1

1: O1-C2-N3-C4 -2°; C2-N3-C4-C5 76°; O1-C2-C9-C10 21° | 0.00
2: O1-C2-N3-C4 2°; C2-N3-C4-C5 169°; O1-C2-C9-C10 -22° | 0.12
3: O1-C2-N3-C4 4°; C2-N3-C4-C5 84°; O1-C2-C9-C10 -16° | 0.48
4: O1-C2-N3-C4 3°; C2-N3-C4-C5 76°; O1-C2-C9-C10 -18° | 0.55
5: O1-C2-N3-C4 -3°; C2-N3-C4-C5 -74°; O1-C2-C9-C10 19° | 0.89